Binding of pairs of molecules, computed (isolated molecules, best geometry found, against the relaxed molecules far apart, from a machine-learned potential, ±0.4 kJ/mol):

pair: energy gained on contact (kJ/mol)
C/N=C/[C@@H]1CO1 with c1ccoc1: 17